# Reaction enthalpies from bond strengths, calculated (gas phase, 298.15 K, bond dissociation enthalpies in kJ/mol, from a machine-learned potential, ±2 kJ/mol)

COC(=O)OCS(C)(=O)=O + OO -> CS(=O)(=O)COC(=O)O + COO; broken C-O in COC(=O)OCS(C)(=O)=O 434, O-O in OO 210; formed C-O in CS(=O)(=O)COC(=O)O 470, O-O in COO 184; ΔH 644 - 654 = -10 kJ/mol

COC(=O)C(F)NC(=O)c1ccccc1 + CCl -> COC(C)=O + O=C(NC(F)Cl)c1ccccc1; broken C-C in COC(=O)C(F)NC(=O)c1ccccc1 374, C-Cl in CCl 350; formed C-C in COC(C)=O 395, C-Cl in O=C(NC(F)Cl)c1ccccc1 346; ΔH 724 - 741 = -17 kJ/mol